# Isomers of C11H13N3 (calculated, isolated molecules, 298.15 K, machine-learned potential, ±0.6 kcal/mol)

isomer	enthalpy above the lowest of these (kcal/mol)
c1ccc(CCCn2cncn2)cc1	0.0
NCc1ccc2nc(C3CC3)[nH]c2c1	3.9
NCc1cc(Cc2ccccc2)n[nH]1	4.2
CN/C=C/c1ccc(CN)cc1C#N	12.1